## Bonds broken and formed, computed (gas phase, 298.15 K, bond dissociation enthalpies in kcal/mol, from a machine-learned potential, ±0.5 kcal/mol)

N#Cc1cc(N)n[nH]1 + ClCl (chlorine) → N#Cc1[nH]nc(N)c1Cl + Cl (hydrogen chloride)
Broken: C-H in N#Cc1cc(N)n[nH]1 121.9, Cl-Cl in ClCl (chlorine) 57.8
Formed: C-Cl in N#Cc1[nH]nc(N)c1Cl 102.1, H-Cl in Cl (hydrogen chloride) 103.0
ΔH = 179.7 - 205.1 = -25.4 kcal/mol